# Calculated vibrations of C=C(CO/C=C/[SiH3])C(F)F, C6H10F2OSi (gas phase, harmonic)

Vibrational wavenumbers, cm⁻¹: 34, 57, 75, 76, 132, 158, 180, 244, 244, 292, 305, 396, 528, 564, 587, 647, 667, 680, 757, 816, 861, 891, 953, 954, 960, 983, 988, 994, 1037, 1057, 1082, 1135, 1207, 1264, 1277, 1310, 1372, 1380, 1385, 1445, 1468, 1512, 1644, 1722, 2244, 2247, 2251, 3021, 3062, 3114, 3162, 3174, 3189, 3264
Zero-point energy: 389 kJ/mol
Entropy at 298.15 K (vibrations below 60 cm^-1 counted as 60): 456.3 J/(mol K)
Rotational constants (GHz): 2.310, 0.407, 0.371